# Bonds broken and formed (computed, isolated molecules, 298.15 K, bond dissociation enthalpies in kJ/mol, machine-learned potential, ±2 kJ/mol)

[N-]=[N+]=NC(=O)CC1CO1 + S → SCC1CO1 + [N-]=[N+]=NC=O; broken C-C in [N-]=[N+]=NC(=O)CC1CO1 363, S-H in S 380; formed C-S in SCC1CO1 304, C-H in [N-]=[N+]=NC=O 397; ΔH 743 - 701 = 42 kJ/mol

[N-]=[N+]=NC(=O)CCc1ccccc1 + CCl → C + [N-]=[N+]=NC(=O)CC(Cl)c1ccccc1; broken H-C in [N-]=[N+]=NC(=O)CCc1ccccc1 376, C-Cl in CCl 350; formed H-C in C 438, C-Cl in [N-]=[N+]=NC(=O)CC(Cl)c1ccccc1 307; ΔH 726 - 745 = -19 kJ/mol